Conformers of CO[C@@](O)(COC(C)=O)[N+](=O)[O-] (computed, gas phase, atoms numbered as in the SMILES, hydrogens last, machine-learned potential, ±0.4 kJ/mol):

{"conformer": "1", "shape": "C1-O2-C3-O4 45°; O2-C3-O4-H16 156°; O2-C3-C5-O6 150°; C3-C5-O6-C7 73°; C5-O6-C7-C8 -180°; hydrogen bond O4-H···O9 1.82 Å", "energy_above_the_lowest_kj_per_mol": 0.00}
{"conformer": "2", "shape": "C1-O2-C3-O4 49°; O2-C3-O4-H16 -158°; O2-C3-C5-O6 -177°; C3-C5-O6-C7 -103°; C5-O6-C7-C8 177°; hydrogen bond O4-H···O12 2.05 Å", "energy_above_the_lowest_kj_per_mol": 7.18}
{"conformer": "3", "shape": "C1-O2-C3-O4 44°; O2-C3-O4-H16 161°; O2-C3-C5-O6 -73°; C3-C5-O6-C7 -87°; C5-O6-C7-C8 -176°; hydrogen bond O4-H···O9 2.05 Å", "energy_above_the_lowest_kj_per_mol": 7.47}
{"conformer": "4", "shape": "C1-O2-C3-O4 42°; O2-C3-O4-H16 153°; O2-C3-C5-O6 -71°; C3-C5-O6-C7 -86°; C5-O6-C7-C8 -174°; hydrogen bond O4-H···O9 1.97 Å", "energy_above_the_lowest_kj_per_mol": 7.61}
{"conformer": "5", "shape": "C1-O2-C3-O4 52°; O2-C3-O4-H16 -142°; O2-C3-C5-O6 55°; C3-C5-O6-C7 98°; C5-O6-C7-C8 -178°; hydrogen bond O4-H···O11 1.93 Å", "energy_above_the_lowest_kj_per_mol": 9.69}